Computed geometry of CP(C)C/C(=N\O)c1ccc([N+](=O)[O-])cc1, C10H13N2O3P (gas phase, Å, at the energy minimum):

29
C10H13N2O3P
C 0.501 -2.752 1.961
P -0.946 -1.778 1.399
C -1.978 -1.866 2.914
C -0.300 -0.048 1.652
C 0.784 0.329 0.691
N 2.039 0.283 0.965
O 2.281 -0.152 2.272
C 0.455 0.814 -0.670
C 1.400 1.535 -1.412
C 1.098 2.001 -2.680
C -0.162 1.744 -3.201
N -0.492 2.243 -4.541
O 0.383 2.834 -5.156
O -1.623 2.040 -4.959
C -1.121 1.037 -2.496
C -0.804 0.575 -1.225
H 1.316 -2.646 1.247
H 0.850 -2.436 2.944
H 0.214 -3.803 1.996
H -2.830 -1.192 2.820
H -1.410 -1.603 3.807
H -2.364 -2.879 3.024
H 0.065 0.058 2.672
H -1.149 0.623 1.513
H 3.238 -0.106 2.322
H 2.369 1.730 -0.979
H 1.812 2.562 -3.262
H -2.087 0.855 -2.939
H -1.539 0.000 -0.680

Rotational constants (GHz): 1.011, 0.215, 0.186